## Calculated bond strengths of Oc1cccc(CCS)c1 (isolated molecules, 298.15 K, machine-learned potential, ±2 kJ/mol)

| bond | radicals formed | bond dissociation enthalpy (kJ/mol) |
| --- | --- | --- |
| C-O | [OH] + SCCc1c[c]ccc1 | 467 |
| C-C | Oc1c[c]ccc1 + [CH2]CS | 430 |
| C-C | [CH2]c1cccc(O)c1 + [CH2]S | 302 |
| C-S | [CH2]Cc1cccc(O)c1 + [SH] | 317 |
| O-H | [O]c1cccc(CCS)c1 + [H] | 368 |
| C-H | Oc1[c]ccc(CCS)c1 + [H] | 475 |
| C-H | Oc1c[c]cc(CCS)c1 + [H] | 471 |
| C-H | Oc1cc[c]c(CCS)c1 + [H] | 475 |
| C-H | Oc1cccc([CH]CS)c1 + [H] | 368 |
| C-H | Oc1cccc(C[CH]S)c1 + [H] | 393 |
| S-H | Oc1cccc(CC[S])c1 + [H] | 367 |
| C-H | Oc1[c]c(CCS)ccc1 + [H] | 474 |